Deprotonation enthalpies (calculated, isolated molecules, 298.15 K, from a machine-learned potential, ±2 kJ/mol)

CP(C)OC(=O)CC(=O)O:

{"ion_formed": "CP(C)OC(=O)[CH-]C(=O)O", "atom": "C", "deprotonation_enthalpy_kj_per_mol": 1387}
{"ion_formed": "CP(C)OC(=O)CC(=O)[O-]", "atom": "O", "deprotonation_enthalpy_kj_per_mol": 1398}

CS(=O)OC(=O)CC(=O)O:

{"ion_formed": "CS(=O)OC(=O)CC(=O)[O-]", "atom": "O", "deprotonation_enthalpy_kj_per_mol": 1367}
{"ion_formed": "CS(=O)OC(=O)[CH-]C(=O)O", "atom": "C", "deprotonation_enthalpy_kj_per_mol": 1391}

CSOC(=O)CC(=O)O:

{"ion_formed": "CSOC(=O)[CH-]C(=O)O", "atom": "C", "deprotonation_enthalpy_kj_per_mol": 1380}
{"ion_formed": "CSOC(=O)CC(=O)[O-]", "atom": "O", "deprotonation_enthalpy_kj_per_mol": 1389}